## Electron affinities of radicals (calculated, gas phase, 298.15 K, machine-learned potential, ±0.5 kcal/mol)

radical,anion,electron affinity (kcal/mol)
[O]c1cccc(-c2ccccc2)n1,[O-]c1cccc(-c2ccccc2)n1,65.6
[O]c1cccc(Br)n1,[O-]c1cccc(Br)n1,72.3
[O]c1cccc(C(F)(F)F)n1,[O-]c1cccc(C(F)(F)F)n1,75.3
[O]c1cccc(Cc2ccccc2)n1,[O-]c1cccc(Cc2ccccc2)n1,64.1